Geometry and vibrations of CC(=O)[C@H]1C[C@H](N)[C@H]2NCC[C@H]2N1, C9H17N3O (computed, gas phase, Å, at the energy minimum)

Vibrational wavenumbers, cm⁻¹: 57, 73, 119, 147, 165, 170, 184, 211, 255, 288, 333, 375, 425, 445, 483, 520, 548, 619, 660, 698, 741, 767, 802, 843, 851, 869, 896, 920, 934, 957, 972, 994, 1014, 1033, 1044, 1069, 1094, 1113, 1130, 1151, 1192, 1201, 1206, 1226, 1234, 1268, 1284, 1291, 1322, 1323, 1348, 1352, 1366, 1377, 1389, 1392, 1404, 1427, 1464, 1473, 1481, 1488, 1495, 1501, 1518, 1657, 1768, 2863, 2955, 3033, 3045, 3050, 3056, 3065, 3067, 3086, 3104, 3116, 3125, 3164, 3496, 3504, 3546, 3583
Zero-point energy: 167.6 kcal/mol
Entropy at 298.15 K (vibrations below 60 cm^-1 counted as 60): 458.1 J/(mol K)
Rotational constants (GHz): 1.247, 0.611, 0.478

30
CC(=O)[C@H]1C[C@H](N)[C@H]2NCC[C@H]2N1
H 2.4759 0.0832 -0.7697
H 1.6280 1.9174 2.9483
C 0.2416 0.9641 0.7667
C 1.1542 -1.2658 0.0454
H 0.7012 -1.6109 -2.0046
C -1.4778 -0.0661 -2.3967
H 0.2723 2.7629 3.7456
H -2.2659 0.6745 -2.2661
H 3.1527 -0.9075 0.3261
H 1.4355 -0.3835 1.9869
C -1.9326 -1.4973 -1.9987
C -0.2996 0.2204 -1.4683
H -1.4428 -1.6358 -0.0518
N -1.0406 -1.9631 -0.9231
N -0.7858 0.8232 -0.2363
C 0.6480 -0.4309 1.2328
H -0.2227 -0.9076 1.6903
O -1.2182 2.5749 1.7277
H 0.3551 0.9909 3.7278
C -0.2423 1.8739 1.8818
C 0.5586 1.8975 3.1568
H 0.4794 0.8251 -1.9551
H -1.1579 -0.0340 -3.4375
H 1.2260 -2.3088 0.3565
H -1.8363 -2.1715 -2.8494
H -2.9657 -1.5322 -1.6628
C 0.1896 -1.1991 -1.1312
H 1.1473 1.4721 0.3766
N 2.4807 -0.8701 -0.4295
H -1.2580 1.7043 -0.3883